**Computed conformers of CO[C@H]1CC[C@H](C(C)C)CC1 (isolated molecules, atoms numbered as in the SMILES, hydrogens last, machine-learned potential, ±0.1 kcal/mol)**

conformer: shape, energy above the lowest (kcal/mol)
- 1: C1-O2-C3-C4 164°; C5-C6-C7-C8 179°; O2 on C3 equatorial; C7 on C6 equatorial, 0.00
- 2: C1-O2-C3-C4 173°; C5-C6-C7-C8 -57°, 5.15
- 3: C1-O2-C3-C4 160°; C5-C6-C7-C8 171°, 5.34
- 4: C1-O2-C3-C4 159°; C5-C6-C7-C8 57°, 5.49